Computed conformers (isolated molecules, atoms numbered as in the SMILES, hydrogens last, ±0.004 eV):

**Cc1cc(C(=O)Nc2nnon2)c2c(c1)[C@@H]([Si](C)(C)C)CC2**

conformer: shape | energy above the lowest (eV)
- 1: C3-C4-C5-O6 151°; C4-C5-N7-C8 180°; C5-N7-C8-N9 173°; C14-C16-Si17-C18 47° | 0.000
- 2: C3-C4-C5-O6 149°; C4-C5-N7-C8 180°; C5-N7-C8-N9 171°; C14-C16-Si17-C18 -76° | 0.002
- 3: C3-C4-C5-O6 -25°; C4-C5-N7-C8 -179°; C5-N7-C8-N9 176°; C14-C16-Si17-C18 46° | 0.024
- 4: C3-C4-C5-O6 152°; C4-C5-N7-C8 -179°; C5-N7-C8-N9 -47°; C14-C16-Si17-C18 -73° | 0.040
- 5: C3-C4-C5-O6 38°; C4-C5-N7-C8 178°; C5-N7-C8-N9 -172°; C14-C16-Si17-C18 -74° | 0.078

**Cc1cc(C(=O)O)c(C(N)=O)cc1NCC(C)C**

- 1: C3-C4-C5-O6 154°; C4-C5-O7-H23 177°; C4-C8-C9-N10 33°; C8-C9-N10-H24 -176°; C12-C13-N14-C15 -7°; hydrogen bond N10-H···O6 1.77 Å | 0.000
- 2: C3-C4-C5-O6 21°; C4-C5-O7-H23 -3°; C4-C8-C9-N10 140°; C8-C9-N10-H24 -176°; C12-C13-N14-C15 17°; hydrogen bond O7-H···O11 1.64 Å | 0.014
- 3: C3-C4-C5-O6 151°; C4-C5-O7-H23 177°; C4-C8-C9-N10 37°; C8-C9-N10-H24 -176°; C12-C13-N14-C15 -12°; hydrogen bond N10-H···O6 1.79 Å | 0.018
- 4: C3-C4-C5-O6 21°; C4-C5-O7-H23 -3°; C4-C8-C9-N10 140°; C8-C9-N10-H24 -176°; C12-C13-N14-C15 -16°; hydrogen bond O7-H···O11 1.64 Å | 0.021
- 5: C3-C4-C5-O6 149°; C4-C5-O7-H23 177°; C4-C8-C9-N10 38°; C8-C9-N10-H24 -19°; C12-C13-N14-C15 -12°; hydrogen bond N10-H···O6 1.80 Å | 0.040

**Cc1cc(C(=O)O)c(C)nc1OCS(C)(=O)=O**

- 1: C3-C4-C5-O6 -179°; C4-C5-O7-H22 -180°; N10-C11-O12-C13 1°; C11-O12-C13-S14 98°; O12-C13-S14-C15 -66° | 0.000
- 2: C3-C4-C5-O6 178°; C4-C5-O7-H22 180°; N10-C11-O12-C13 8°; C11-O12-C13-S14 78°; O12-C13-S14-C15 -111° | 0.023
- 3: C3-C4-C5-O6 0°; C4-C5-O7-H22 -180°; N10-C11-O12-C13 12°; C11-O12-C13-S14 95°; O12-C13-S14-C15 63° | 0.058
- 4: C3-C4-C5-O6 2°; C4-C5-O7-H22 180°; N10-C11-O12-C13 -2°; C11-O12-C13-S14 -174°; O12-C13-S14-C15 -59° | 0.074

**Cc1cc(C(=O)O)c(F)c(N(C)C)n1**

- 1: C3-C4-C5-O6 -13°; C4-C5-O7-H19 -179°; C8-C10-N11-C12 -171° | 0.000
- 2: C3-C4-C5-O6 160°; C4-C5-O7-H19 178°; C8-C10-N11-C12 53° | 0.021
- 3: C3-C4-C5-O6 -10°; C4-C5-O7-H19 -179°; C8-C10-N11-C12 54° | 0.025
- 4: C3-C4-C5-O6 -4°; C4-C5-O7-H19 -1°; C8-C10-N11-C12 171° | 0.080
- 5: C3-C4-C5-O6 -134°; C4-C5-O7-H19 6°; C8-C10-N11-C12 173° | 0.221

**Cc1cc(C(=O)O)c(O)c([C@@H](C)C/C=N\O)c1**

- 1: C3-C4-C5-O6 180°; C4-C5-O7-H22 180°; C4-C8-O9-H23 0°; C8-C10-C11-C12 160°; C10-C11-C13-C14 170°; hydrogen bond O9-H···O6 1.73 Å | 0.000
- 2: C3-C4-C5-O6 180°; C4-C5-O7-H22 -180°; C4-C8-O9-H23 -1°; C8-C10-C11-C12 -63°; C10-C11-C13-C14 54°; hydrogen bond O9-H···O6 1.72 Å | 0.007
- 3: C3-C4-C5-O6 -179°; C4-C5-O7-H22 -180°; C4-C8-O9-H23 0°; C8-C10-C11-C12 -64°; C10-C11-C13-C14 57°; hydrogen bond O9-H···O6 1.72 Å | 0.034
- 4: C3-C4-C5-O6 179°; C4-C5-O7-H22 180°; C4-C8-O9-H23 0°; C8-C10-C11-C12 114°; C10-C11-C13-C14 58°; hydrogen bond O9-H···O6 1.73 Å | 0.047

**Cc1cc(C(=O)O)c(Oc2n[nH]cc2[N+](=O)[O-])c(N(C)CNN)c1**

- 1: C3-C4-C5-O6 163°; C4-C5-O7-H29 179°; C4-C8-O9-C10 83°; C8-O9-C10-N11 9°; C13-C14-N15-O16 -9° | 0.000
- 2: C3-C4-C5-O6 -5°; C4-C5-O7-H29 180°; C4-C8-O9-C10 87°; C8-O9-C10-N11 2°; C13-C14-N15-O16 -7° | 0.013
- 3: C3-C4-C5-O6 0°; C4-C5-O7-H29 2°; C4-C8-O9-C10 -130°; C8-O9-C10-N11 -139°; C13-C14-N15-O16 17° | 0.180
- 4: C3-C4-C5-O6 -172°; C4-C5-O7-H29 -178°; C4-C8-O9-C10 71°; C8-O9-C10-N11 10°; C13-C14-N15-O16 173° | 0.227
- 5: C3-C4-C5-O6 -22°; C4-C5-O7-H29 -178°; C4-C8-O9-C10 -69°; C8-O9-C10-N11 4°; C13-C14-N15-O16 -169° | 0.272